Relaxed molecules: computed positions (bohr); atoms in the order of the SMILES, hydrogens last

## C=C(C)CC=C=CC(C)C

26
C=C(C)CC=C=CC(C)C
C 2.590 -4.495 6.119
C 0.871 -3.063 4.955
C -1.913 -3.446 5.301
C 1.641 -0.968 3.186
C 0.955 -1.554 0.478
C -0.562 -0.178 -0.905
C -2.038 1.248 -2.290
C -1.143 3.401 -3.937
C 1.676 3.886 -3.674
C -1.857 2.881 -6.686
H 2.038 -6.011 7.371
H 4.591 -4.178 5.846
H -2.300 -5.019 6.565
H -2.779 -1.744 6.080
H -2.829 -3.808 3.489
H 0.717 0.791 3.737
H 3.678 -0.682 3.320
H 1.790 -3.243 -0.334
H -4.049 0.847 -2.318
H -2.165 5.093 -3.327
H 2.241 5.491 -4.832
H 2.189 4.275 -1.719
H 2.749 2.238 -4.289
H -3.877 2.538 -6.883
H -1.356 4.481 -7.884
H -0.855 1.217 -7.375

## C[C@@H](CO)c1cccs1

19
C[C@@H](CO)c1cccs1
C -0.874 3.761 0.996
C 0.245 2.014 -1.002
C 3.140 1.996 -0.857
O 4.043 1.043 1.470
C -0.742 -0.638 -0.765
C -1.550 -1.887 1.354
C -2.213 -4.453 0.882
C -1.889 -5.115 -1.587
S -0.787 -2.627 -3.342
H -0.234 5.691 0.679
H -0.259 3.199 2.876
H -2.929 3.733 0.936
H -0.252 2.730 -2.877
H 3.903 0.910 -2.440
H 3.848 3.925 -0.994
H 3.398 -0.645 1.652
H -1.692 -0.996 3.182
H -2.902 -5.733 2.309
H -2.256 -6.912 -2.468

## CS(=O)(=O)CC(=O)[C@@H](O)C(F)(F)F

20
CS(=O)(=O)CC(=O)[C@@H](O)C(F)(F)F
C 4.603 -2.183 2.037
S 3.703 -0.236 -0.505
O 3.351 2.289 0.465
O 5.374 -0.657 -2.579
C 0.639 -1.371 -1.358
C -1.241 -0.652 0.678
O -1.526 -1.931 2.543
C -2.690 1.834 0.324
O -1.460 3.543 -1.260
C -5.231 1.265 -0.902
F -6.543 3.362 -1.296
F -4.920 0.107 -3.130
F -6.598 -0.258 0.564
H 6.373 -1.399 2.727
H 4.881 -4.091 1.337
H 3.154 -2.117 3.491
H 0.233 -0.472 -3.163
H 0.743 -3.413 -1.550
H -3.081 2.587 2.206
H 0.239 3.789 -0.626

## FC/N=C\c1ccc(Cl)cc1

18
FC/N=C\c1ccc(Cl)cc1
F -7.540 2.203 0.062
C -4.946 2.059 0.185
N -4.003 1.868 -2.329
C -1.814 0.994 -2.812
C 0.194 0.062 -1.112
C 0.522 0.844 1.390
C 2.471 -0.126 2.854
C 4.101 -1.901 1.818
Cl 6.516 -3.122 3.643
C 3.838 -2.693 -0.672
C 1.901 -1.687 -2.120
H -4.289 3.798 1.078
H -4.485 0.423 1.355
H -1.346 0.850 -4.809
H -0.691 2.263 2.207
H 2.738 0.490 4.782
H 5.138 -4.057 -1.450
H 1.696 -2.270 -4.069

## COc1ccc(C#N)o1

14
COc1ccc(C#N)o1
C 3.375 -3.109 -1.765
O 3.247 -0.735 -0.502
C 0.913 0.022 -0.019
C -1.432 -0.958 -0.460
C -3.149 0.856 0.559
C -1.719 2.757 1.521
C -2.360 5.036 2.757
N -2.934 6.894 3.766
O 0.806 2.257 1.172
H 2.531 -4.584 -0.605
H 5.366 -3.489 -2.051
H 2.408 -3.003 -3.580
H -1.875 -2.713 -1.376
H -5.179 0.771 0.584

## C=C(COC)CO/C=C\CC

27
C=C(COC)CO/C=C\CC
C 0.341 -5.725 -1.715
C 1.129 -3.635 -0.554
C -0.120 -2.639 1.778
O 1.724 -2.342 3.684
C 0.740 -1.041 5.786
C 3.295 -2.088 -1.539
O 2.629 0.508 -1.780
C 0.857 0.955 -3.599
C -0.704 2.928 -3.495
C -0.834 4.779 -1.360
C -3.463 4.869 -0.175
H -1.182 -6.852 -0.953
H 1.210 -6.363 -3.452
H -1.618 -3.926 2.402
H -0.982 -0.799 1.359
H 2.249 -0.870 7.165
H -0.843 -2.069 6.631
H 0.091 0.849 5.247
H 3.937 -2.833 -3.357
H 4.858 -2.117 -0.204
H 0.843 -0.372 -5.163
H -1.976 3.178 -5.077
H -0.339 6.662 -2.052
H 0.573 4.277 0.058
H -3.554 6.270 1.332
H -4.887 5.356 -1.582
H -3.969 3.037 0.616

## Cc1ccc([C@@H]2CNC2=O)cc1

23
Cc1ccc([C@@H]2CNC2=O)cc1
C -5.688 -2.212 3.911
C -3.580 -1.289 2.250
C -2.410 -2.908 0.529
C -0.503 -2.045 -1.053
C 0.293 0.464 -0.958
C 2.313 1.401 -2.713
C 4.737 -0.226 -3.025
N 6.167 1.955 -2.112
C 4.113 3.460 -1.693
O 3.880 5.561 -0.856
C -0.861 2.091 0.763
C -2.767 1.213 2.344
H -5.355 -4.147 4.530
H -7.483 -2.183 2.898
H -5.891 -1.026 5.580
H -2.996 -4.866 0.431
H 0.373 -3.340 -2.374
H 1.522 1.968 -4.529
H 4.813 -1.853 -1.768
H 5.193 -0.779 -4.953
H 8.013 2.229 -1.752
H -0.246 4.037 0.870
H -3.636 2.499 3.676

## C=C[C@@H](S)S/C=C\CC#N

19
C=C[C@@H](S)S/C=C\CC#N
C 2.380 1.681 5.227
C 2.925 2.448 2.892
C 0.979 3.346 1.069
S 1.597 6.524 -0.055
S 0.752 1.312 -1.705
C -0.024 -1.571 -0.277
C -1.396 -3.365 -1.409
C -2.527 -3.101 -4.000
C -4.964 -4.394 -4.190
N -6.879 -5.437 -4.309
H 0.459 1.703 5.930
H 3.843 1.041 6.498
H 4.852 2.414 2.195
H -0.872 3.449 1.964
H 3.854 5.988 -1.069
H 0.769 -1.894 1.581
H -1.683 -5.141 -0.437
H -2.788 -1.109 -4.465
H -1.277 -3.897 -5.437